**Conformers, computed (gas phase, atoms numbered as in the SMILES, hydrogens last, ±0.004 eV)**

**CN([C@H]1CCN[C@@H]2CCCC[C@H]2C1)[C@@]12CSCO[C@H]1CCN2**

| conformer | shape | ΔE (eV) |
| --- | --- | --- |
| 1 | C1-N2-C3-C4 -42°; C1-N2-C14-C15 50°; N6 on C7 equatorial; C13 on C12 equatorial; N2 on C14 axial; N22 on C14 equatorial; C20 on C19 equatorial | 0.000 |
| 2 | C1-N2-C3-C4 -82°; C1-N2-C14-C15 -85° | 0.107 |
| 3 | C1-N2-C3-C4 -51°; C1-N2-C14-C15 -36°; N6 on C7 equatorial; C13 on C12 equatorial; N2 on C14 axial; N22 on C14 equatorial; C20 on C19 equatorial | 0.166 |
| 4 | C1-N2-C3-C4 -43°; C1-N2-C14-C15 64° | 0.229 |
| 5 | C1-N2-C3-C4 71°; C1-N2-C14-C15 -147°; N6 on C7 equatorial; C13 on C12 equatorial; N2 on C14 axial; N22 on C14 equatorial; C20 on C19 equatorial | 0.275 |

**CN(C1CCNCC1)[C@H]1NC[C@H]2CCC[C@H]2C[C@@H]1O**

| conformer | shape | ΔE (eV) |
| --- | --- | --- |
| 1 | C1-N2-C3-C4 173°; C1-N2-C9-N10 -54°; C17-C18-O19-H48 -159°; N2 on C3 equatorial; hydrogen bond O19-H···N2 2.13 Å | 0.000 |
| 2 | C1-N2-C3-C4 -164°; C1-N2-C9-N10 -50°; C17-C18-O19-H48 -156°; N2 on C3 equatorial; hydrogen bond O19-H···N2 2.00 Å | 0.067 |
| 3 | C1-N2-C3-C4 -73°; C1-N2-C9-N10 57°; C17-C18-O19-H48 57°; N2 on C3 equatorial | 0.134 |
| 4 | C1-N2-C3-C4 -178°; C1-N2-C9-N10 -53°; C17-C18-O19-H48 76°; N2 on C3 equatorial | 0.153 |
| 5 | C1-N2-C3-C4 -73°; C1-N2-C9-N10 56°; C17-C18-O19-H48 -62°; N2 on C3 equatorial | 0.160 |

**CN(C1CCNCC1)[C@H]1NC[C@@H]2CCC[C@H]2C[C@H]1O**

| conformer | shape | ΔE (eV) |
| --- | --- | --- |
| 1 | C1-N2-C3-C4 -154°; C1-N2-C9-N10 -51°; C17-C18-O19-H48 105°; N2 on C3 equatorial; hydrogen bond O19-H···N10 1.92 Å | 0.000 |
| 2 | C1-N2-C3-C4 -155°; C1-N2-C9-N10 -33°; C17-C18-O19-H48 179°; N2 on C3 equatorial | 0.046 |
| 3 | C1-N2-C3-C4 -70°; C1-N2-C9-N10 -59°; C17-C18-O19-H48 125°; N2 on C3 equatorial; hydrogen bond O19-H···N2 1.95 Å | 0.098 |
| 4 | C1-N2-C3-C4 -54°; C1-N2-C9-N10 49°; C17-C18-O19-H48 155°; hydrogen bond O19-H···N2 2.07 Å | 0.245 |
| 5 | C1-N2-C3-C4 -56°; C1-N2-C9-N10 -49°; C17-C18-O19-H48 -45°; N2 on C3 equatorial | 0.261 |

**CN(C1CCNCC1)[C@H]1NC[C@@H]2CCC[C@H]2C[C@@H]1O**

| conformer | shape | ΔE (eV) |
| --- | --- | --- |
| 1 | C1-N2-C3-C4 -41°; C1-N2-C9-N10 -50°; C17-C18-O19-H48 -166°; N2 on C3 axial; hydrogen bond O19-H···N2 2.19 Å | 0.000 |
| 2 | C1-N2-C3-C4 63°; C1-N2-C9-N10 83°; C17-C18-O19-H48 -168°; N2 on C3 equatorial; hydrogen bond O19-H···N2 2.22 Å | 0.112 |
| 3 | C1-N2-C3-C4 96°; C1-N2-C9-N10 76°; C17-C18-O19-H48 -164°; N2 on C3 axial; hydrogen bond O19-H···N2 2.20 Å | 0.210 |
| 4 | C1-N2-C3-C4 -39°; C1-N2-C9-N10 75°; C17-C18-O19-H48 75°; N2 on C3 equatorial | 0.229 |
| 5 | C1-N2-C3-C4 -61°; C1-N2-C9-N10 -48°; C17-C18-O19-H48 -167°; hydrogen bond O19-H···N2 2.18 Å | 0.241 |